Conformers, computed (isolated molecules, atoms numbered as in the SMILES, hydrogens last, from a machine-learned potential, ±0.1 kcal/mol)

CS/C=C/C=C/C=C/CC#N:

{"conformer": "1", "shape": "C1-S2-C3-C4 -180°; C3-C4-C5-C6 180°; C5-C6-C7-C8 180°; C7-C8-C9-C10 0°", "energy_above_the_lowest_kcal_per_mol": 0.00}
{"conformer": "2", "shape": "C1-S2-C3-C4 -157°; C3-C4-C5-C6 180°; C5-C6-C7-C8 180°; C7-C8-C9-C10 -122°", "energy_above_the_lowest_kcal_per_mol": 0.68}
{"conformer": "3", "shape": "C1-S2-C3-C4 153°; C3-C4-C5-C6 180°; C5-C6-C7-C8 179°; C7-C8-C9-C10 -125°", "energy_above_the_lowest_kcal_per_mol": 0.71}
{"conformer": "4", "shape": "C1-S2-C3-C4 153°; C3-C4-C5-C6 -179°; C5-C6-C7-C8 30°; C7-C8-C9-C10 -2°", "energy_above_the_lowest_kcal_per_mol": 3.18}
{"conformer": "5", "shape": "C1-S2-C3-C4 163°; C3-C4-C5-C6 24°; C5-C6-C7-C8 180°; C7-C8-C9-C10 0°", "energy_above_the_lowest_kcal_per_mol": 3.49}

CS/C=C/C=C\C=C/CC#N:

{"conformer": "1", "shape": "C1-S2-C3-C4 160°; C3-C4-C5-C6 180°; C5-C6-C7-C8 -177°; C7-C8-C9-C10 -129°", "energy_above_the_lowest_kcal_per_mol": 0.00}
{"conformer": "2", "shape": "C1-S2-C3-C4 179°; C3-C4-C5-C6 179°; C5-C6-C7-C8 179°; C7-C8-C9-C10 118°", "energy_above_the_lowest_kcal_per_mol": 0.06}
{"conformer": "3", "shape": "C1-S2-C3-C4 -174°; C3-C4-C5-C6 -175°; C5-C6-C7-C8 54°; C7-C8-C9-C10 134°", "energy_above_the_lowest_kcal_per_mol": 1.40}
{"conformer": "4", "shape": "C1-S2-C3-C4 159°; C3-C4-C5-C6 175°; C5-C6-C7-C8 -56°; C7-C8-C9-C10 120°", "energy_above_the_lowest_kcal_per_mol": 1.59}
{"conformer": "5", "shape": "C1-S2-C3-C4 154°; C3-C4-C5-C6 174°; C5-C6-C7-C8 -56°; C7-C8-C9-C10 121°", "energy_above_the_lowest_kcal_per_mol": 1.63}

COC[C@@](C)(C[C@@H](c1ccc[nH]1)C(C)(C)C)c1nnno1:

{"conformer": "1", "shape": "C1-O2-C3-C4 176°; O2-C3-C4-C5 62°; C3-C4-C6-C7 177°; C4-C6-C7-C8 82°; C6-C7-C8-C9 48°", "energy_above_the_lowest_kcal_per_mol": 0.00}
{"conformer": "2", "shape": "C1-O2-C3-C4 173°; O2-C3-C4-C5 57°; C3-C4-C6-C7 166°; C4-C6-C7-C8 72°; C6-C7-C8-C9 53°", "energy_above_the_lowest_kcal_per_mol": 0.57}
{"conformer": "3", "shape": "C1-O2-C3-C4 171°; O2-C3-C4-C5 50°; C3-C4-C6-C7 45°; C4-C6-C7-C8 55°; C6-C7-C8-C9 -131°", "energy_above_the_lowest_kcal_per_mol": 0.61}
{"conformer": "4", "shape": "C1-O2-C3-C4 180°; O2-C3-C4-C5 -62°; C3-C4-C6-C7 174°; C4-C6-C7-C8 81°; C6-C7-C8-C9 47°", "energy_above_the_lowest_kcal_per_mol": 0.95}
{"conformer": "5", "shape": "C1-O2-C3-C4 175°; O2-C3-C4-C5 62°; C3-C4-C6-C7 -66°; C4-C6-C7-C8 75°; C6-C7-C8-C9 46°", "energy_above_the_lowest_kcal_per_mol": 1.28}